**Geometry, calculated (isolated molecules, Å, at the energy minimum)**

CCO[C@@]1(CCO)CC[C@@H]2CCC[C@@H](C)C[C@H]21, C15H28O2

Rotational constants (GHz): 0.625, 0.340, 0.298

45
CCO[C@@]1(CCO)CC[C@@H]2CCC[C@@H](C)C[C@H]21
H -2.655 1.056 2.326
C 1.055 -0.746 0.428
H -0.015 3.460 1.163
O -2.102 -0.878 1.866
C 0.074 -1.196 -2.802
C -2.770 0.324 1.523
H 0.026 1.761 -3.130
C 0.011 2.844 3.225
H -2.793 1.905 0.097
H -3.829 0.075 1.458
H -0.903 -1.038 -0.367
C -0.779 1.076 0.087
C 2.752 -2.483 0.960
H -1.582 2.931 1.779
H 0.614 2.432 -0.829
H 3.053 -3.525 0.852
H 1.894 -0.057 0.279
H -1.198 -0.628 2.077
H -0.283 -2.973 -1.630
C 0.525 -2.541 -2.225
H -0.495 2.133 3.876
H -2.659 0.316 -0.629
C -0.409 2.089 -1.007
H 2.510 -1.784 -1.757
H 1.352 0.226 -1.855
H 2.574 -2.288 2.018
H 0.687 -3.233 -3.054
H -1.065 2.959 -1.022
C 1.512 -2.175 0.127
C -0.446 1.262 -2.284
H -0.986 -1.261 -3.067
H 0.824 -0.694 1.493
H -0.157 3.849 3.610
H 1.079 2.635 3.252
H 0.709 -2.847 0.449
H 2.262 -3.471 -1.383
O -0.228 1.415 1.361
H 0.612 -0.998 -3.733
C -0.507 2.729 1.811
H 3.589 -1.857 0.642
C 1.781 -2.491 -1.349
C 0.284 -0.013 -1.868
C -0.132 -0.266 -0.402
H -1.477 1.037 -2.566
C -2.308 0.930 0.202

CCO[C@@]1(CN)CCC[C@@H](OCc2nc(OC)no2)C[C@H]1N, C14H26N4O4

Rotational constants (GHz): 0.502, 0.134, 0.125

48
CCO[C@@]1(CN)CCC[C@@H](OCc2nc(OC)no2)C[C@H]1N
O -3.660 1.256 -1.834
C 0.860 -1.362 2.522
O -3.965 4.004 0.160
H 4.274 -3.448 0.703
C -1.629 1.513 -3.147
H 0.864 -3.450 0.009
C -0.406 0.244 -1.541
C 4.546 -2.398 0.613
C 3.488 -1.532 1.252
C -3.667 3.032 -0.683
H -2.143 1.370 -4.096
H 2.442 1.786 -0.336
C 1.820 0.902 -0.480
H 0.323 0.920 1.103
C -2.602 2.013 -2.126
H 2.477 0.122 -0.864
C 0.002 -1.201 -1.309
C -5.173 3.796 0.899
H -5.090 2.899 1.509
H -6.015 3.691 0.219
H 0.488 -3.345 2.365
C 1.126 -1.084 1.029
H -5.288 4.675 1.521
H -0.869 2.286 -3.269
H 4.652 -2.155 -0.443
H 0.363 2.241 -1.330
C -0.023 -1.637 0.162
N -0.041 -3.096 0.295
H -0.735 -1.812 -1.833
H 5.507 -2.244 1.103
N -4.384 1.950 -0.846
O 2.279 -1.763 0.548
N 1.090 -2.745 2.916
H -0.952 -1.257 0.599
H 1.966 0.776 1.658
H 1.529 -0.732 3.114
H 3.770 -0.476 1.184
H -0.158 -1.002 2.723
O -1.085 0.264 -2.804
H 0.853 -2.863 3.891
H 3.360 -1.798 2.303
H -0.731 -3.486 -0.333
H 1.205 1.244 -2.512
C 1.281 0.443 0.877
N -2.538 3.120 -1.455
H 0.976 -1.417 -1.753
H -1.135 0.518 -0.765
C 0.751 1.237 -1.518

CCO[C@@]1(CN)CCC[C@H](OCc2nc(OC)no2)C[C@H]1N, C14H26N4O4

Rotational constants (GHz): 0.590, 0.128, 0.119

48
CCO[C@@]1(CN)CCC[C@H](OCc2nc(OC)no2)C[C@H]1N
H 0.432 -0.114 2.867
C 0.876 -2.947 2.878
H 2.624 0.410 2.426
H -3.287 -0.672 1.650
N -2.358 -0.531 1.278
O 0.855 1.197 -1.130
C 1.856 0.185 -0.964
H -1.363 -1.494 2.913
C -2.085 3.752 -2.926
H 2.069 -4.369 3.959
H 1.044 1.213 -3.183
H 1.563 -4.912 2.354
O 0.700 -2.602 1.515
N -1.146 4.493 -2.397
N -0.784 -2.531 -0.893
O -3.253 4.211 -3.339
H -2.679 6.174 -3.698
H 3.679 0.290 0.141
H -1.838 -2.522 1.567
C 2.165 -0.124 1.593
H -0.349 0.292 -2.581
C -1.447 -1.537 1.822
H -2.074 0.397 1.564
O -0.133 3.551 -2.133
H -0.720 -0.503 -0.562
C 0.650 -0.163 1.798
H -1.772 -2.489 -0.678
H 1.220 -2.083 3.454
C -0.039 -1.412 1.223
H 2.848 -3.712 2.513
H 1.969 -1.930 -0.580
H -0.068 -3.285 3.315
H 0.191 0.721 1.347
H -3.365 5.865 -2.092
H -0.419 -3.377 -0.472
H 2.579 1.628 0.398
H 2.544 0.275 -1.815
N -1.802 2.416 -3.032
C 0.270 1.176 -2.407
C -3.435 5.617 -3.149
C -0.608 2.372 -2.534
H 2.546 -1.145 1.636
H 1.095 -1.517 -2.036
C 1.251 -1.221 -0.998
H -4.425 5.837 -3.529
C -0.112 -1.371 -0.314
C 1.903 -4.054 2.930
C 2.629 0.543 0.301

CCO[C@@]1(CN)CS[C@]2(S)CCC[C@]12F, C10H18FNOS2

Rotational constants (GHz): 0.673, 0.468, 0.390

33
CCO[C@@]1(CN)CS[C@]2(S)CCC[C@]12F
C -0.813 1.575 0.701
H -2.537 -0.427 0.656
S -1.328 1.943 -1.015
H 0.648 -0.077 3.904
H -2.052 -2.041 0.163
H -1.061 -0.664 2.277
H 1.468 0.721 2.741
C -0.800 0.344 -1.711
C -0.027 -0.449 2.009
H -3.688 -0.060 -1.297
H -3.409 -1.732 -1.762
H 3.662 1.174 -0.661
C -0.010 0.276 0.668
C -2.918 -0.812 -1.452
N 0.546 0.419 3.030
H -2.353 0.339 -3.244
H 2.224 -0.869 -0.668
C -2.100 -1.001 -0.157
S 0.646 0.476 -2.796
F 0.084 -1.675 -0.744
C -0.665 -0.539 -0.453
H -1.690 1.479 1.337
H -0.190 2.380 1.074
C 3.652 0.496 0.190
H 3.786 1.084 1.097
H 0.480 -1.413 1.895
C 2.354 -0.274 0.234
H -1.482 -1.181 -3.039
H 4.491 -0.191 0.092
C -1.919 -0.333 -2.507
H 1.352 1.279 -1.994
O 1.311 0.699 0.339
H 2.337 -0.948 1.093

CCO[C@@]1(CN)NCC[C@@H]([C@@H](C)C[Si](C)(C)C)N1, C13H31N3OSi

Rotational constants (GHz): 0.601, 0.181, 0.174

49
CCO[C@@]1(CN)NCC[C@@H]([C@@H](C)C[Si](C)(C)C)N1
C 0.720 0.894 0.504
H -0.102 -0.762 -1.630
H -0.138 0.983 3.323
C -1.817 2.699 -0.104
H 1.283 -1.436 1.784
N -0.671 2.598 2.028
H -2.058 -0.244 2.585
C 0.971 -0.542 -1.569
N -2.569 1.912 -1.075
H 0.094 -1.941 0.592
H -1.132 0.302 -0.126
Si 1.884 -1.854 -2.563
H 0.860 1.710 -0.220
H -4.220 -0.525 3.819
C 1.386 -0.348 -0.104
C -2.739 0.593 2.740
C 0.305 1.832 2.795
H 0.632 -1.393 -4.651
C 1.180 -3.566 -2.290
C 1.370 1.329 1.829
N -0.704 0.643 0.729
H -2.347 3.581 0.271
H 3.860 -2.094 -1.065
O -2.732 1.433 1.595
H -2.400 1.156 3.616
H 1.785 -2.415 0.411
H 4.255 -2.556 -2.718
C 3.701 -1.837 -2.113
H 4.139 -0.852 -2.284
H 1.702 -4.293 -2.915
H 2.462 -0.142 -0.083
H 1.915 0.502 2.284
H -2.717 2.440 -1.923
H 2.124 -0.457 -4.603
H -0.888 3.036 -0.562
H -3.477 1.686 -0.690
H 1.107 0.405 -2.104
H 0.123 -3.596 -2.562
C -1.456 1.823 1.094
C 1.687 -1.430 -4.374
H -4.494 -0.447 2.074
H 0.743 2.495 3.540
H 2.087 2.123 1.623
H -4.829 0.963 3.083
C -4.158 0.117 2.942
C 1.123 -1.606 0.720
H 1.265 -3.894 -1.255
H 2.171 -2.172 -5.010
H -1.287 3.146 2.612

CCO[C@@]1(CN)NCC[C@@H]([C@H](C)C[Si](C)(C)C)N1, C13H31N3OSi

Rotational constants (GHz): 0.534, 0.210, 0.178

49
CCO[C@@]1(CN)NCC[C@@H]([C@H](C)C[Si](C)(C)C)N1
C -2.022 -0.864 0.135
N -0.807 -0.123 -0.143
C -0.881 -0.645 -2.491
H 5.028 0.412 1.437
H -2.724 -2.767 0.840
H 2.970 -0.788 -0.413
H -0.659 -3.126 2.162
H 0.883 2.814 0.526
H 4.661 1.845 -1.294
C -0.010 -0.667 -1.244
H 1.171 2.079 2.097
H 3.762 0.510 2.661
H -4.489 -0.993 0.851
H -5.482 0.174 2.842
H -1.088 0.396 -2.756
H -2.874 -1.272 -3.072
H -4.790 1.330 1.694
H 0.942 1.206 -1.398
H -1.999 -2.450 -2.122
H 1.652 -0.520 0.687
N -2.886 -0.910 -1.030
H -3.163 0.055 -1.183
C -3.869 -0.608 1.662
H 2.246 -1.214 -2.719
C 2.037 -0.144 -2.647
H 1.489 0.158 -3.538
Si 2.994 1.501 0.520
C -2.192 -1.381 -2.230
O -2.650 -0.092 1.139
C 1.658 2.580 1.258
H 2.069 3.521 1.625
C 4.238 1.049 1.840
H -3.667 -1.431 2.356
H -1.252 -2.865 -0.111
H 0.299 -1.710 -1.055
N -0.885 -2.203 1.821
H 4.299 3.358 -0.466
C 2.196 -0.060 -0.146
H -3.913 0.922 3.169
H -0.260 -0.124 0.710
H 2.993 0.379 -2.650
H -1.353 -1.709 2.570
C 1.272 0.162 -1.364
H -0.362 -1.113 -3.329
C 3.859 2.437 -0.851
H 4.710 1.940 2.257
C -1.761 -2.283 0.656
H 3.165 2.711 -1.648
C -4.557 0.524 2.386